Calculated tautomers (isolated molecules, 298.15 K, from a machine-learned potential, ±0.019 eV)

tautomer A          tautomer B          ΔH (A to B) (eV)  ΔG (A to B) (eV)  B at equilibrium (%)
NCCCCCC=O           NCCCCC=CO           0.375             0.386             <1
NCCCCC[N+](=O)[O-]  NCCCCC=[N+]([O-])O  0.490             0.518             <1
O=C(CCCCCl)OO       OOC(O)=CCCCCl       1.118             1.101             <1
O=C(O)CCCCC(=O)OO   O=C(O)CCCC=C(O)OO   1.125             1.163             <1
O=C(O)CCCCC(=O)OO   O=C(CCCC=C(O)O)OO   1.053             1.063             <1
O=C(O)CCCCC(=O)OO   OOC(O)=CCCC=C(O)O   2.123             2.139             <1
O=C(O)CCCCCO        OCCCCC=C(O)O        0.999             0.996             <1
O=C(O)CCCCS         OC(O)=CCCCS         0.984             1.020             <1
O=CCCCCC(=O)OO      O=C(CCCC=CO)OO      0.279             0.330             <1
O=CCCCCC(=O)OO      O=CCCCC=C(O)OO      0.969             1.013             <1
O=CCCCCC(=O)OO      OC=CCCC=C(O)OO      1.493             1.506             <1
O=CCCCCC1CC1        OC=CCCCC1CC1        0.363             0.385             <1